**Geometry (computed, gas phase, Å, at the energy minimum)**

26
C10H13N3
H -0.2183 -2.3306 -1.5448
H 1.8527 -1.4747 0.0537
C -0.1566 0.8891 -1.0629
N -0.7728 2.0472 -1.1235
H 0.1913 1.2122 3.1099
C 0.8817 -1.0170 -0.1373
C -2.0941 1.0847 -2.7394
H -0.5670 -1.1547 3.0236
H 1.9150 0.7702 -0.7642
H 1.1376 -1.4637 -2.2708
C 0.0502 0.7244 2.1452
H -0.9517 0.9913 1.7978
C 0.1480 -0.7895 2.2858
C 0.3354 -1.3932 -1.5318
N -1.5115 -0.1361 -2.7226
H 2.0865 1.0732 1.5756
H -1.1251 -1.1981 0.6176
C -0.1104 -1.4560 0.9412
N -1.7920 2.1422 -2.0049
H -0.0808 -2.5437 1.0264
H 1.1454 -1.0589 2.6469
C -0.5292 -0.2122 -1.8558
H 0.9773 2.3086 0.9963
H -2.9150 1.2210 -3.4290
C 1.0902 1.2362 1.1569
C 1.0131 0.5282 -0.1901
SMILES: c1nnc2c(n1)C[C@@H]1CCCC[C@H]21

16
C6H6O4
H 0.6539 -2.4960 0.6500
O -0.6077 0.7514 2.9475
H -1.5291 2.1455 -1.3896
H -0.2605 -1.2289 4.0237
C 0.5576 -1.0442 -1.0729
C 0.0570 -0.4391 1.0086
C 0.4613 -1.5090 0.2704
H 0.8380 -1.6071 -1.9452
C 0.0885 1.3292 -2.0823
O -1.2430 1.7888 -2.2334
O -0.0430 -1.4214 3.1036
C 0.2108 0.2713 -1.0465
H 0.7606 2.1568 -1.8401
H 0.3878 0.9159 -3.0417
O -0.0941 0.6559 0.2187
C -0.2380 -0.2690 2.4292
SMILES: O=C(O)c1ccc(CO)o1

18
C6H8BNO2
C 2.5666 -0.6770 2.6604
C 0.3564 -0.6071 0.1668
C -0.9713 0.3049 -1.6957
C -0.7687 0.1414 -0.3785
H 2.2183 -1.9318 1.0139
B -2.1593 1.1052 -2.3159
O -2.2244 1.1896 -3.6710
C 1.6656 -1.5047 1.8586
H -2.9829 1.7016 -3.9596
H -0.2543 -0.1514 -2.3722
H 1.0563 -1.0459 -0.5533
N 0.5072 -0.7336 1.4253
H -3.0269 1.6278 -0.6380
H 3.9637 0.6151 3.8893
H -1.4330 0.5639 0.3687
H 1.3064 -2.3301 2.4745
O -3.1322 1.7235 -1.5841
C 3.3125 0.0088 3.3108
SMILES: C#CC/N=C/C=C/B(O)O